**Reaction energies (computed, gas phase, 298.15 K, machine-learned potential, ±0.9 kcal/mol)**

reaction                                                                                                                     type                                                 reaction enthalpy (kcal/mol)  Gibbs energy of reaction (kcal/mol)
CSc1cccc2cc(Cc3ccccc3)[nH]c12 + chlorine (ClCl) → ClCSc1cccc2cc(Cc3ccccc3)[nH]c12 + hydrogen chloride (Cl)                   chlorination of a saturated carbon                   -28.9                         -27.5
CSc1cccc2cc(Cc3ccccc3)[nH]c12 + chlorine (ClCl) → CSc1cc(Cl)cc2cc(Cc3ccccc3)[nH]c12 + hydrogen chloride (Cl)                 chlorination of the aromatic ring                    -29.3                         -28.7
CSc1cccc2cc(N)[nH]c12 + nitric acid (O[N+](=O)[O-]) → CSc1ccc([N+](=O)[O-])c2cc(N)[nH]c12 + water (O)                        nitration of the aromatic ring with nitric acid      -32.2                         -30.8
CSc1cccc2cc(N)[nH]c12 + chlorine (ClCl) → Nc1cc2cccc(SCCl)c2[nH]1 + hydrogen chloride (Cl)                                   chlorination of a saturated carbon                   -28.1                         -27.2
CSc1cccc2cc(OC(C)=O)[nH]c12 + chlorine (ClCl) → CC(=O)Oc1cc2cccc(SCCl)c2[nH]1 + hydrogen chloride (Cl)                       chlorination of a saturated carbon                   -27.7                         -26.6
CSc1cccc2cc(OC(C)=O)[nH]c12 + nitric acid (O[N+](=O)[O-]) → CSc1c([N+](=O)[O-])ccc2cc(OC(C)=O)[nH]c12 + water (O)            nitration of the aromatic ring with nitric acid      -27.8                         -25.8
CSc1cccc2cc(S)[nH]c12 + hydrogen peroxide (OO) → CS(=O)c1cccc2cc(S)[nH]c12 + water (O)                                       oxidation of the sulfur atom with hydrogen peroxide  -53.1                         -51.1
CSc1cccc2cc(S)[nH]c12 + chlorine (ClCl) → CSc1cccc2c(Cl)c(S)[nH]c12 + hydrogen chloride (Cl)                                 chlorination of the aromatic ring                    -27.2                         -27.1
CSc1cccc2cc([N+](=O)[O-])[nH]c12 + 3 hydrogen ([H][H]) → CSc1cccc2cc(N)[nH]c12 + 2 water (O)                                 reduction of the nitro group with hydrogen           -109.9                        -106.9
CSc1cccc2cc([N+](=O)[O-])[nH]c12 + nitric acid (O[N+](=O)[O-]) → CSc1cc([N+](=O)[O-])cc2cc([N+](=O)[O-])[nH]c12 + water (O)  nitration of the aromatic ring with nitric acid      -29.6                         -28.2
Cc1cc2cccc(-c3ccccc3)c2[nH]1 + nitric acid (O[N+](=O)[O-]) → Cc1cc2cccc(-c3ccc([N+](=O)[O-])cc3)c2[nH]1 + water (O)          nitration of the aromatic ring with nitric acid      -30.8                         -29.2
Cc1cc2cccc(-c3ccccc3)c2[nH]1 + chlorine (ClCl) → Cc1cc2cc(Cl)cc(-c3ccccc3)c2[nH]1 + hydrogen chloride (Cl)                   chlorination of the aromatic ring                    -29.6                         -29.2